## Torsional energies, computed (gas phase, the rest relaxed at each angle, atoms numbered as in the SMILES, hydrogens last, from a machine-learned potential, ±0.1 kcal/mol)

### C=C/C=C/[SiH3]

C1-C2-C3-C4 angle (degrees): torsional energy (kcal/mol)
-120: 5.3
-60: 4.1
0: 3.3
60: 4.1
120: 5.3
180: 0.0

### Clc1ccc(C2=CCC2)cc1

C4-C5-C6-C7 angle (degrees): torsional energy (kcal/mol)
-120: 2.9
-60: 2.9
0: 0.0
60: 2.9
120: 2.9
180: 0.0

### O=C1C[C@@H](C(=O)O)C(=O)N1

C3-C4-C5-O6 angle (degrees): torsional energy (kcal/mol)
-120: 0.9
-60: 2.6
0: 0.8
60: 0.8
120: 2.5
180: 3.4

### FC(F)[C@@H]1CCC=C1c1cccs1

C7-C8-C9-C10 angle (degrees): torsional energy (kcal/mol)
-120: 3.2
-60: 2.0
0: 1.1
60: 3.1
120: 2.3
180: 0.1